## Bond dissociation enthalpies (computed, gas phase, 298.15 K, some bonds left out, from a machine-learned potential, ±0.6 kcal/mol)

### CS(=O)CNC(=O)CS(C)=O

bond	radicals formed	bond dissociation enthalpy (kcal/mol)
C-S	methyl radical, [CH3] + CS(=O)CC(=O)NC[S]=O	54.0
C-S	C[S]=O + [CH2]NC(=O)CS(C)=O	46.7
C-N	[CH2]S(C)=O + CS(=O)CC([NH])=O	98.1
C-N	CS(=O)C[NH] + CS(=O)C[C]=O	100.3
C-C	CS(=O)CN[C]=O + [CH2]S(C)=O	90.1
C-S	[CH2]C(=O)NCS(C)=O + C[S]=O	51.4
C-S	CS(=O)CNC(=O)C[S]=O + methyl radical, [CH3]	56.5
C-H	[CH2]S(=O)CNC(=O)CS(C)=O + hydrogen atom, [H]	99.4
C-H	CS(=O)[CH]NC(=O)CS(C)=O + hydrogen atom, [H]	93.5
C-H	CS(=O)[CH]C(=O)NCS(C)=O + hydrogen atom, [H]	96.6
C-H	[CH2]S(=O)CC(=O)NCS(C)=O + hydrogen atom, [H]	101.9

### CC(=O)NCC(N)CCc1ccccc1

bond	radicals formed	bond dissociation enthalpy (kcal/mol)
C-C	methyl radical, [CH3] + NC(CCc1ccccc1)CN[C]=O	88.2
C-N	acetyl radical, C[C]=O + [NH]CC(N)CCc1ccccc1	96.3
C-N	CC([NH])=O + [CH2]C(N)CCc1ccccc1	97.4
C-C	[CH2]NC(C)=O + N[CH]CCc1ccccc1	78.0
C-N	CC(=O)NC[CH]CCc1ccccc1 + amino radical, [NH2]	85.1
C-C	CC(=O)NC[CH]N + [CH2]Cc1ccccc1	82.5
C-C	[CH2]C(N)CNC(C)=O + benzyl radical, [CH2]c1ccccc1	77.7
C-C	[CH2]CC(N)CNC(C)=O + phenyl radical, [c]1ccccc1	102.5
C-H	[CH2]C(=O)NCC(N)CCc1ccccc1 + hydrogen atom, [H]	98.4
N-H	CC(=O)[N]CC(N)CCc1ccccc1 + hydrogen atom, [H]	106.9
C-H	CC(=O)N[CH]C(N)CCc1ccccc1 + hydrogen atom, [H]	92.5
C-H	CC(=O)NC[C](N)CCc1ccccc1 + hydrogen atom, [H]	91.1
N-H	CC(=O)NCC([NH])CCc1ccccc1 + hydrogen atom, [H]	101.0
C-H	CC(=O)NCC(N)[CH]Cc1ccccc1 + hydrogen atom, [H]	98.8
C-H	CC(=O)NCC(N)C[CH]c1ccccc1 + hydrogen atom, [H]	87.4
C-H	CC(=O)NCC(N)CCc1[c]cccc1 + hydrogen atom, [H]	112.5
C-H	CC(=O)NCC(N)CCc1c[c]ccc1 + hydrogen atom, [H]	112.3
C-H	CC(=O)NCC(N)CCc1cc[c]cc1 + hydrogen atom, [H]	112.8

### C=CC(OCC=Cc1ccc(C#N)cc1)P(C)C

bond	radicals formed	bond dissociation enthalpy (kcal/mol)
C-C	vinyl radical, [CH]=C + CP(C)[CH]OCC=Cc1ccc(C#N)cc1	93.9
C-O	C=C[CH]P(C)C + N#Cc1ccc(C=CC[O])cc1	69.5
C-O	C=CC([O])P(C)C + [CH2]C=Cc1ccc(C#N)cc1	56.0
C-C	[CH2]OC(C=C)P(C)C + [CH]=Cc1ccc(C#N)cc1	98.0
C-C	[CH]=CCOC(C=C)P(C)C + N#Cc1cc[c]cc1	117.8
C-C	C=CC(OCC=Cc1cc[c]cc1)P(C)C + [C]#N	133.8
C-P	C=C[CH]OCC=Cc1ccc(C#N)cc1 + C[P]C	54.3
C-P	C=CC(OCC=Cc1ccc(C#N)cc1)[P]C + methyl radical, [CH3]	75.0
C-H	[CH]=CC(OCC=Cc1ccc(C#N)cc1)P(C)C + hydrogen atom, [H]	111.4
C-H	C=[C]C(OCC=Cc1ccc(C#N)cc1)P(C)C + hydrogen atom, [H]	108.6
C-H	C=C[C](OCC=Cc1ccc(C#N)cc1)P(C)C + hydrogen atom, [H]	82.7
C-H	C=CC(O[CH]C=Cc1ccc(C#N)cc1)P(C)C + hydrogen atom, [H]	75.0
C-H	C=CC(OC[C]=Cc1ccc(C#N)cc1)P(C)C + hydrogen atom, [H]	109.0
C-H	C=CC(OCC=[C]c1ccc(C#N)cc1)P(C)C + hydrogen atom, [H]	103.1
C-H	C=CC(OCC=Cc1[c]cc(C#N)cc1)P(C)C + hydrogen atom, [H]	112.7
C-H	C=CC(OCC=Cc1c[c]c(C#N)cc1)P(C)C + hydrogen atom, [H]	114.4
C-H	[CH2]P(C)C(C=C)OCC=Cc1ccc(C#N)cc1 + hydrogen atom, [H]	97.8

### O=[N+]([O-])c1ccc(-c2cnco2)cc1

bond	radicals formed	bond dissociation enthalpy (kcal/mol)
C-C	O=[N+]([O-])c1cc[c]cc1 + [c]1cnco1	129.0
C-H	O=[N+]([O-])c1[c]cc(-c2cnco2)cc1 + hydrogen atom, [H]	115.8
C-H	O=[N+]([O-])c1c[c]c(-c2cnco2)cc1 + hydrogen atom, [H]	113.7
C-H	O=[N+]([O-])c1ccc(-c2[c]nco2)cc1 + hydrogen atom, [H]	118.8
C-H	O=[N+]([O-])c1ccc(-c2cn[c]o2)cc1 + hydrogen atom, [H]	119.4
C-N	O=[N+][O-] + [c]1ccc(-c2cnco2)cc1	73.6

### NC(=O)c1cccc2cc(N)[nH]c12

bond	radicals formed	bond dissociation enthalpy (kcal/mol)
C-N	amino radical, [NH2] + Nc1cc2cccc([C]=O)c2[nH]1	99.4
C-C	N[C]=O + Nc1cc2ccc[c]c2[nH]1	107.3
C-N	NC(=O)c1cccc2c[c][nH]c12 + amino radical, [NH2]	110.3
N-H	[NH]C(=O)c1cccc2cc(N)[nH]c12 + hydrogen atom, [H]	111.0
C-H	NC(=O)c1[c]ccc2cc(N)[nH]c12 + hydrogen atom, [H]	111.4
C-H	NC(=O)c1c[c]cc2cc(N)[nH]c12 + hydrogen atom, [H]	113.0
C-H	NC(=O)c1cc[c]c2cc(N)[nH]c12 + hydrogen atom, [H]	113.0
C-H	NC(=O)c1cccc2[c]c(N)[nH]c12 + hydrogen atom, [H]	120.6
N-H	[NH]c1cc2cccc(C(N)=O)c2[nH]1 + hydrogen atom, [H]	81.8
N-H	NC(=O)c1cccc2c1[N]C(N)=C2 + hydrogen atom, [H]	83.1

### COC(C)(O)C(F)F

bond	radicals formed	bond dissociation enthalpy (kcal/mol)
C-O	methyl radical, [CH3] + CC([O])(O)C(F)F	85.6
C-O	methoxy radical, C[O] + C[C](O)C(F)F	87.7
C-C	CO[C](O)C(F)F + methyl radical, [CH3]	89.2
C-O	CO[C](C)C(F)F + hydroxyl radical, [OH]	98.9
C-C	CO[C](C)O + F[CH]F	90.9
C-F	COC(C)(O)[CH]F + fluorine atom, [F]	121.3
C-H	[CH2]OC(C)(O)C(F)F + hydrogen atom, [H]	96.9
C-H	[CH2]C(O)(OC)C(F)F + hydrogen atom, [H]	103.6
O-H	COC(C)([O])C(F)F + hydrogen atom, [H]	109.1
C-H	COC(C)(O)[C](F)F + hydrogen atom, [H]	103.4

### CC(C)(C)C=CC=NC(=O)O

bond	radicals formed	bond dissociation enthalpy (kcal/mol)
C-C	methyl radical, [CH3] + C[C](C)C=CC=NC(=O)O	67.9
C-C	tert-butyl radical, C[C](C)C + [CH]=CC=NC(=O)O	101.0
C-C	[CH]=CC(C)(C)C + [CH]=NC(=O)O	109.1
C-N	CC(C)(C)C=CC=[N] + O=[C]O	83.2
C-O	CC(C)(C)C=CC=N[C]=O + hydroxyl radical, [OH]	87.7
C-H	[CH2]C(C)(C)C=CC=NC(=O)O + hydrogen atom, [H]	102.3
C-H	CC(C)(C)[C]=CC=NC(=O)O + hydrogen atom, [H]	108.9
C-H	CC(C)(C)C=[C]C=NC(=O)O + hydrogen atom, [H]	112.3
C-H	CC(C)(C)C=C[C]=NC(=O)O + hydrogen atom, [H]	100.5
O-H	CC(C)(C)C=CC=NC([O])=O + hydrogen atom, [H]	108.1